**Computed conformers (isolated molecules, atoms numbered as in the SMILES, hydrogens last, machine-learned potential, ±0.4 kJ/mol)**

C=C[C@H](C=O)S/C=C\S:

conformer: shape | relative energy (kJ/mol)
- 1: C1-C2-C3-C4 -129°; C2-C3-C4-O5 -19°; C2-C3-S6-C7 59°; C3-S6-C7-C8 -129°; C7-C8-S9-H17 5° | 0.00
- 2: C1-C2-C3-C4 139°; C2-C3-C4-O5 -9°; C2-C3-S6-C7 68°; C3-S6-C7-C8 152°; C7-C8-S9-H17 -8° | 1.87
- 3: C1-C2-C3-C4 -125°; C2-C3-C4-O5 136°; C2-C3-S6-C7 -179°; C3-S6-C7-C8 -178°; C7-C8-S9-H17 3° | 2.16
- 4: C1-C2-C3-C4 -133°; C2-C3-C4-O5 -16°; C2-C3-S6-C7 62°; C3-S6-C7-C8 112°; C7-C8-S9-H17 -174° | 4.59

O=S(=O)(c1ccncn1)[C@H]1Cc2nonc2[C@H](OC(F)(F)F)C1:

- 1: O1-S2-C4-C5 25°; O1-S2-C10-C11 -75°; C16-C17-O18-C19 145°; C17-O18-C19-F20 177° | 0.00
- 2: O1-S2-C4-C5 104°; O1-S2-C10-C11 177°; C16-C17-O18-C19 137°; C17-O18-C19-F20 176° | 1.76
- 3: O1-S2-C4-C5 -110°; O1-S2-C10-C11 56°; C16-C17-O18-C19 112°; C17-O18-C19-F20 180° | 1.79
- 4: O1-S2-C4-C5 -26°; O1-S2-C10-C11 -51°; C16-C17-O18-C19 111°; C17-O18-C19-F20 -179° | 2.21
- 5: O1-S2-C4-C5 -15°; O1-S2-C10-C11 44°; C16-C17-O18-C19 141°; C17-O18-C19-F20 57° | 4.12

O=S(=O)(c1ccncn1)[C@H]1Cc2nonc2[C@@H](OC(F)(F)F)C1:

- 1: O1-S2-C4-C5 -106°; O1-S2-C10-C11 58°; C16-C17-O18-C19 -137°; C17-O18-C19-F20 -177° | 0.00
- 2: O1-S2-C4-C5 107°; O1-S2-C10-C11 177°; C16-C17-O18-C19 -120°; C17-O18-C19-F20 -60° | 1.05

CCCC(C)(C)c1cnc(C(F)(F)F)n1[C@H](O)c1nnco1:

- 1: C1-C2-C3-C4 84°; C2-C3-C4-C5 68°; C3-C4-C7-C8 104°; N9-C10-C11-F12 -123°; C10-N15-C16-O17 -133°; hydrogen bond O17-H···N19 2.21 Å | 0.00
- 2: C1-C2-C3-C4 -179°; C2-C3-C4-C5 175°; C3-C4-C7-C8 -118°; N9-C10-C11-F12 -20°; C10-N15-C16-O17 51° | 0.90
- 3: C1-C2-C3-C4 -178°; C2-C3-C4-C5 -57°; C3-C4-C7-C8 0°; N9-C10-C11-F12 93°; C10-N15-C16-O17 60° | 3.60
- 4: C1-C2-C3-C4 179°; C2-C3-C4-C5 173°; C3-C4-C7-C8 -116°; N9-C10-C11-F12 105°; C10-N15-C16-O17 40° | 4.92
- 5: C1-C2-C3-C4 -179°; C2-C3-C4-C5 -53°; C3-C4-C7-C8 -111°; N9-C10-C11-F12 -13°; C10-N15-C16-O17 40° | 9.15

CCC(=O)O/N=C\C(=O)OC:

- 1: C1-C2-C3-O4 -3°; C2-C3-O5-N6 178°; C3-O5-N6-C7 177°; N6-C7-C8-O9 -4°; C7-C8-O10-C11 180° | 0.00
- 2: C1-C2-C3-O4 -2°; C2-C3-O5-N6 178°; C3-O5-N6-C7 175°; N6-C7-C8-O9 109°; C7-C8-O10-C11 180° | 0.71
- 3: C1-C2-C3-O4 0°; C2-C3-O5-N6 -1°; C3-O5-N6-C7 178°; N6-C7-C8-O9 -110°; C7-C8-O10-C11 -178° | 0.76

O=C(N[C@H]1COCS[C@H]1C(F)(F)F)c1ccccn1:

- 1: O1-C2-N3-C4 4°; C2-N3-C4-C5 83°; S8-C9-C10-F11 172°; O1-C2-C14-C15 3°; N3 on C4 axial; C10 on C9 equatorial | 0.00
- 2: O1-C2-N3-C4 2°; C2-N3-C4-C5 83°; S8-C9-C10-F11 -56°; O1-C2-C14-C15 0°; N3 on C4 equatorial; C10 on C9 axial | 6.03
- 3: O1-C2-N3-C4 4°; C2-N3-C4-C5 -39°; S8-C9-C10-F11 -173°; O1-C2-C14-C15 0°; N3 on C4 equatorial; C10 on C9 axial; hydrogen bond N3-H···N19 2.14 Å | 17.83
- 4: O1-C2-N3-C4 -2°; C2-N3-C4-C5 77°; S8-C9-C10-F11 -176°; O1-C2-C14-C15 3° | 17.84